**Enthalpies of isomers of C15H22BrN3O2, calculated (gas phase, 298.15 K, from a machine-learned potential, ±0.3 kcal/mol)**

isomer: ΔH relative to the lowest isomer listed (kcal/mol)
- C[C@]12NCC[C@@H]1CC[C@H](C(=O)CNc1cc[nH]c1)[C@H](Br)O2: 7.1
- C[C@]12NCC[C@H]1CC[C@@H](C(=O)CNc1cc[nH]c1)[C@@H](Br)O2: 4.4
- C[C@]12NCC[C@H]1CC[C@H](C(=O)CNc1cc[nH]c1)[C@H](Br)O2: 3.0
- C[C@]12NCC[C@H]1CC[C@H](C(=O)CNc1cc[nH]c1)[C@@H](Br)O2: 0.0